Geometry and vibrations, computed (isolated molecules, Å, at the energy minimum):

CC(=O)NCOC(=O)/C=C\c1ccco1, C10H11NO4:

Frequencies (harmonic, cm-1): 19, 34, 43, 55, 67, 97, 122, 138, 206, 213, 256, 285, 350, 417, 427, 505, 548, 608, 612, 630, 638, 645, 682, 751, 768, 789, 839, 858, 876, 901, 910, 926, 969, 1003, 1008, 1009, 1041, 1060, 1118, 1119, 1170, 1175, 1207, 1215, 1237, 1283, 1296, 1339, 1404, 1413, 1435, 1469, 1478, 1486, 1496, 1521, 1543, 1608, 1672, 1752, 1771, 3056, 3112, 3133, 3166, 3168, 3196, 3212, 3263, 3288, 3312, 3651
Zero-point energy: 5.522 eV
Entropy at 298.15 K (vibrations below 60 cm^-1 counted as 60): 512.8 J/(mol K)
Rotational constants (GHz): 1.477, 0.236, 0.221

26
CC(=O)NCOC(=O)/C=C\c1ccco1
O -1.3527 -0.4778 -1.6157
H -4.9306 0.1696 2.2444
O -4.5401 -0.1540 -0.2906
O 3.9934 1.5189 -0.6413
C -3.7149 -0.3388 0.5802
C -3.8776 0.1887 1.9827
C -2.1771 -1.4509 -0.9463
C 0.6425 0.6598 -1.8349
N -2.5581 -1.0423 0.3596
C 1.8909 1.0969 -1.5740
H -1.6282 -2.3863 -0.8982
H -1.8547 -1.0777 1.0755
C 4.8115 1.1206 0.3546
O 0.2449 -0.9677 -0.1145
H -3.5386 1.2237 2.0017
H 2.2150 -0.8159 0.7981
H 2.2731 1.8524 -2.2502
H -3.0659 -1.5305 -1.5595
C 2.8462 0.7627 -0.5527
C 2.9607 -0.1055 0.5005
H 4.6688 -0.3710 1.9317
H 0.1238 1.0848 -2.6808
H -3.3026 -0.3788 2.7111
C -0.1231 -0.3375 -1.0838
H 5.7574 1.6261 0.4178
C 4.2361 0.1304 1.0848

CC(=O)O/C=C/C(=O)OCBr, C6H7BrO4:

Frequencies (harmonic, cm-1): 24, 36, 71, 79, 88, 96, 159, 210, 260, 303, 331, 363, 450, 532, 591, 646, 663, 710, 744, 836, 881, 925, 974, 993, 1014, 1072, 1098, 1174, 1222, 1266, 1290, 1301, 1322, 1348, 1412, 1478, 1479, 1486, 1701, 1802, 1838, 3068, 3133, 3144, 3188, 3222, 3229, 3242
Zero-point energy: 3.502 eV
Entropy at 298.15 K (vibrations below 60 cm^-1 counted as 60): 472.7 J/(mol K)
Rotational constants (GHz): 1.842, 0.258, 0.238

18
CC(=O)O/C=C/C(=O)OCBr
C -0.5778 0.6997 3.6041
H 0.2549 0.4613 4.2535
H -0.8620 -0.2081 -0.0295
C 0.1667 -0.1189 -0.3417
Br -0.8880 2.6100 3.7971
H -1.4994 0.2097 3.8842
O -0.3145 0.3583 2.2752
O 0.4179 -0.3692 -1.6587
H 0.1558 -0.0040 -4.2520
H -1.0449 -1.3056 -4.4383
H 0.6102 -1.6574 -3.8697
C -0.2114 -0.9453 -3.8474
C 1.1783 0.2143 0.4603
H 2.1901 0.2921 0.0945
O 1.8632 0.8371 2.6339
O -1.7676 -0.8479 -2.0087
C 0.9862 0.5076 1.8813
C -0.6578 -0.7337 -2.4381

CC(=O)O/C=C\C(=O)OCBr, C6H7BrO4:

Frequencies (harmonic, cm-1): 21, 30, 63, 70, 86, 99, 144, 228, 248, 307, 383, 407, 436, 578, 590, 648, 659, 730, 753, 827, 857, 965, 992, 994, 1015, 1073, 1075, 1118, 1155, 1242, 1278, 1290, 1334, 1411, 1438, 1477, 1478, 1484, 1709, 1805, 1836, 3069, 3131, 3144, 3188, 3215, 3220, 3237
Zero-point energy: 3.505 eV
Entropy at 298.15 K (vibrations below 60 cm^-1 counted as 60): 472.2 J/(mol K)
Rotational constants (GHz): 2.221, 0.253, 0.240

18
CC(=O)O/C=C\C(=O)OCBr
C 1.6040 -1.9126 1.1902
O 0.7808 -0.9873 0.5864
C -1.1117 0.8563 -0.5860
O 1.2130 -2.7230 1.9781
O -0.0508 1.0972 -1.0923
H 3.6368 -2.4986 1.1234
H 3.3574 -0.7415 1.0145
C -0.5288 -1.0138 0.9383
H -0.7935 -1.7577 1.6753
H -3.0560 2.8082 -2.2308
H -1.3180 2.3906 -2.5206
C -1.4235 -0.1728 0.4110
C 3.0037 -1.7238 0.7078
O -2.2572 1.5463 -0.8925
H -2.4452 -0.2464 0.7464
H 3.0210 -1.7524 -0.3791
C -2.0906 2.6013 -1.7916
Br -1.5414 4.2297 -0.8786

CC(=O)O/C=C/C(=O)OCC1CCC1, C10H14O4:

Frequencies (harmonic, cm-1): 21, 40, 43, 56, 80, 93, 99, 138, 168, 190, 252, 263, 280, 317, 327, 425, 517, 567, 593, 629, 663, 706, 744, 773, 778, 881, 898, 908, 916, 939, 940, 976, 982, 989, 1013, 1044, 1072, 1123, 1134, 1161, 1167, 1208, 1234, 1253, 1255, 1262, 1272, 1273, 1278, 1316, 1317, 1329, 1394, 1411, 1420, 1479, 1484, 1486, 1492, 1508, 1521, 1700, 1779, 1832, 3050, 3062, 3067, 3067, 3068, 3072, 3102, 3119, 3126, 3138, 3143, 3187, 3226, 3240
Zero-point energy: 6.266 eV
Entropy at 298.15 K (vibrations below 60 cm^-1 counted as 60): 520.7 J/(mol K)
Rotational constants (GHz): 0.927, 0.344, 0.262

28
CC(=O)O/C=C/C(=O)OCC1CCC1
H -1.1365 -1.4990 -5.2929
H 0.6684 -1.1538 3.0105
C -1.4675 -0.5961 -3.4030
H -1.0243 1.6368 3.3419
C 0.2527 2.8394 1.8983
O 1.2582 -2.9537 1.2425
C 0.7481 -2.0842 0.5782
H 2.4787 2.4186 1.7200
H -0.4824 -0.3185 -1.1474
H 2.2389 -0.8023 2.2878
O 0.6444 -0.8058 0.9768
H -0.9943 1.0574 1.6623
H 0.2374 -3.3273 -1.1299
O -1.5288 0.5235 -2.9847
C -0.4209 1.5592 2.4403
O -0.9041 -1.6340 -2.7038
H 1.4343 1.6013 0.5371
C -0.3908 -1.3442 -1.4687
C 0.1749 -2.3171 -0.7563
H 0.4685 3.5413 2.7024
H -0.2405 3.3674 1.0865
H -2.4239 -0.2671 -5.2631
C 0.9871 0.9345 2.5649
C 1.4941 1.9871 1.5535
C 1.1834 -0.5291 2.2802
H -2.6875 -1.8870 -4.5653
H 1.3995 1.1401 3.5547
C -1.9669 -1.0875 -4.7229

CC(=O)O/C=C/C(=O)OCCCO, C8H12O5:

Frequencies (harmonic, cm-1): 27, 36, 67, 84, 95, 104, 154, 162, 183, 234, 259, 278, 289, 366, 419, 453, 488, 560, 581, 591, 660, 719, 753, 797, 856, 874, 890, 946, 996, 1008, 1016, 1022, 1072, 1078, 1114, 1133, 1156, 1216, 1221, 1239, 1276, 1312, 1329, 1356, 1402, 1404, 1411, 1428, 1441, 1471, 1479, 1486, 1508, 1517, 1708, 1756, 1840, 3016, 3040, 3068, 3086, 3094, 3099, 3144, 3149, 3187, 3227, 3229, 3756
Zero-point energy: 5.481 eV
Entropy at 298.15 K (vibrations below 60 cm^-1 counted as 60): 498.8 J/(mol K)
Rotational constants (GHz): 2.051, 0.280, 0.262

25
CC(=O)O/C=C/C(=O)OCCCO
C 1.5482 1.1468 3.1575
H 1.8684 1.9253 3.8529
C -2.1972 -2.7592 -4.0504
C 0.1400 1.4865 2.7186
H 0.1126 2.4211 2.1639
O -1.5472 -1.5985 -2.1136
C -0.9790 -0.5359 -0.1189
H -3.2519 -2.6631 -3.8004
C -0.3336 0.5876 0.5736
H 2.2949 0.2467 1.3417
H -1.4607 -1.3048 0.4642
O 2.6457 2.2874 1.3020
H -0.5275 1.5526 3.5730
H 1.8904 2.3173 0.7033
O -0.8513 -0.7603 -4.0994
O 0.2050 1.5250 0.0242
C -0.9462 -0.5701 -1.4505
H -2.0685 -2.7826 -5.1259
H 1.5408 0.1983 3.6990
C 2.5496 1.0722 2.0140
H 3.5387 0.8642 2.4190
C -1.4500 -1.5944 -3.4879
O -0.4222 0.4375 1.9004
H -0.4649 0.1816 -2.0585
H -1.8341 -3.6810 -3.6019